Computed geometry (gas phase, Å, at the energy minimum):

28
C13H13NO
H -1.48 1.41 1.42
C 1.82 1.68 0.75
C -3.68 -4.36 -2.30
C -0.20 2.93 2.20
H -1.51 -1.56 -1.87
H 2.62 1.21 0.19
C 1.00 -0.76 -0.85
H -1.14 -2.60 -0.52
H 0.74 4.81 3.71
C 0.52 1.15 0.70
N 1.38 4.60 2.95
C -0.87 -2.39 -1.55
H 2.05 -0.53 -0.95
H -0.99 3.41 2.76
H 2.34 4.72 3.23
H 3.11 3.20 1.53
C 0.17 -0.03 -0.08
C -0.47 1.80 1.44
C 2.10 2.81 1.51
O 1.39 -2.56 -2.28
C -1.13 -3.61 -2.42
H -0.87 -0.32 -0.02
C 0.57 -1.95 -1.61
H -4.70 -4.66 -2.25
C 1.10 3.44 2.24
C -2.52 -4.04 -2.36
H -0.85 -3.40 -3.45
H -0.48 -4.43 -2.10

Structure: C#CCCC(=O)/C=C/c1ccc(N)cc1

25
C7H15NO2
H -2.12 0.23 -2.83
H 0.86 0.76 2.36
H 0.55 2.28 0.41
C 0.19 -2.36 1.98
H -1.07 -1.29 -0.66
O -0.77 -1.33 1.78
C -2.19 0.81 -1.90
H -2.67 0.18 -1.13
H 1.53 1.73 -1.78
H 2.16 0.21 -1.15
C -0.35 -0.28 0.94
O -0.93 1.28 -1.49
H 0.11 -0.25 -2.38
H -0.36 -3.20 2.41
H -1.16 0.46 1.03
H 2.26 1.94 0.62
H 0.64 -2.67 1.03
H 0.97 -2.05 2.67
H -2.82 1.68 -2.07
C 0.96 0.38 1.34
N -0.23 -0.78 -0.42
C 1.35 0.94 -1.06
C 0.05 0.24 -1.40
H 1.75 -0.38 1.33
C 1.30 1.49 0.36

Structure: CO[C@H]1CCC[C@H](OC)N1

25
C7H15NO2
H 0.80 1.37 -1.50
C 2.05 -1.35 1.17
C -1.31 1.06 -1.22
H -2.21 0.53 0.67
H -0.50 -1.22 -2.44
C -0.01 0.82 -1.97
H -0.10 0.38 2.59
H 0.41 -2.28 -0.51
H -2.12 0.51 -1.71
C -1.21 0.57 0.22
O -0.44 1.53 0.90
N -0.65 -0.76 0.36
C -0.47 1.37 2.30
C 0.30 -0.67 -1.95
H 2.15 -2.43 1.05
H -1.36 -1.46 0.47
C 0.42 -1.18 -0.52
H -0.10 1.17 -3.00
H 3.02 -0.93 1.45
H -1.58 2.12 -1.21
H 1.33 -1.14 1.96
H -1.48 1.49 2.69
O 1.68 -0.74 -0.05
H 1.23 -0.90 -2.47
H 0.17 2.13 2.73

Structure: CO[C@H]1CCC[C@@H](OC)N1

42
C15H20F3NO2S
H 0.59 3.97 -1.00
S 0.49 1.08 2.32
C 0.84 -3.10 0.65
C -0.39 -1.24 -2.40
N -0.99 -2.89 2.27
H -1.77 1.07 3.08
C 1.82 1.66 -1.40
F 1.46 -3.96 1.47
O 1.00 4.67 -0.49
F 0.11 -3.83 -0.21
H -1.59 -3.46 1.68
H -2.20 0.46 0.79
C 0.32 -0.24 -1.53
O -2.41 -1.78 -3.52
C -1.13 0.30 2.65
C 1.60 1.79 -0.04
H 1.35 0.60 -3.21
C -1.79 -0.76 -2.76
H -3.26 -1.46 -3.82
H -1.72 0.17 -3.32
H 2.50 2.34 -1.89
F 1.79 -2.48 -0.05
C 2.24 2.93 0.71
H 2.52 2.63 1.72
H -1.37 -1.69 -0.15
H -2.60 -0.95 1.77
C 1.18 0.67 -2.14
H 0.65 -1.62 2.12
H 0.17 -1.39 -3.32
H 3.15 3.23 0.19
C 0.12 -0.16 -0.14
C 0.73 0.88 0.58
C -1.78 -0.32 1.43
H -0.96 -0.47 3.40
H 1.79 4.94 1.34
H 0.39 3.87 1.32
C 1.31 4.14 0.79
C -0.79 -1.13 0.58
C -0.04 -2.15 1.46
H -2.36 -0.56 -1.85
H -0.50 -3.53 2.89
H -0.46 -2.22 -1.93

Structure: N[C@H]([C@H]1CCSc2c(CCO)ccc(CCO)c21)C(F)(F)F

40
C12H20FN3O2S2
N -5.85 1.47 -1.20
S -3.13 -1.13 -1.05
C -1.81 -0.11 -0.43
H 0.92 -2.71 -0.88
H 1.62 -3.12 1.76
C 4.50 -0.08 -0.62
O -1.83 1.08 -0.29
C 2.70 -0.52 1.19
H 4.18 -0.95 -1.19
H 2.33 0.04 2.05
H 2.63 0.90 -0.42
C -5.25 1.70 -2.38
H 4.68 1.30 1.80
C 1.47 -1.27 0.62
S 4.00 -1.63 1.86
H -5.58 2.46 -3.07
C -7.00 2.12 -0.62
H 4.82 0.68 -1.34
H -7.31 2.93 -1.28
H 0.84 -1.80 2.63
C 0.39 -0.23 0.36
C 1.75 -2.06 -0.65
C 3.95 1.66 1.07
H 3.35 -1.97 2.98
H 2.66 -2.65 -0.54
H 0.68 0.50 -0.38
H -0.03 -2.65 1.35
N -5.23 0.47 -0.55
H 0.13 0.29 1.29
C -4.26 0.15 -1.40
N -4.23 0.87 -2.55
H 3.15 2.18 1.61
C 0.95 -2.28 1.65
H -6.73 2.53 0.35
F 1.91 -1.21 -1.74
H 4.44 2.39 0.43
C 3.39 0.50 0.25
H 5.37 -0.35 -0.02
H -7.81 1.41 -0.51
O -0.78 -0.92 -0.13

Structure: CC(C)[C@H](S)[C@](C)(CF)COC(=O)Sc1ncn(C)n1

40
C12H20FN3O2S2
H 0.28 -1.86 -1.25
H 1.70 2.06 0.07
N -0.62 1.25 -2.58
C -1.80 -0.01 1.42
C -0.10 0.18 3.19
C 0.60 0.06 0.71
H 0.40 2.52 2.17
H -2.56 0.41 2.08
C 2.06 -1.84 1.71
C -0.42 0.57 1.75
H -0.45 -1.57 -4.14
H -0.79 0.66 3.88
F -0.62 2.60 0.45
S 2.19 0.98 0.70
H 2.11 -2.92 1.80
H -1.37 2.43 2.31
H -0.17 -0.89 3.34
H 0.16 0.26 -0.27
H 1.96 -1.42 2.71
N -2.01 -0.43 -3.21
H 3.01 -1.50 1.29
C -0.50 2.10 1.74
N 0.06 0.28 -3.23
H 0.91 0.50 3.45
C 1.49 0.40 -3.43
H -0.00 -1.94 1.18
C -3.02 1.24 -0.16
S -3.18 1.67 -1.87
H -1.81 -1.09 1.52
C 1.15 -2.02 -0.60
C 0.90 -1.46 0.79
H 2.01 -1.53 -1.06
C -0.78 -0.70 -3.60
H 1.85 -0.51 -3.90
H 1.71 1.25 -4.07
O -3.67 1.82 0.67
C -1.86 0.77 -2.59
H 1.98 0.53 -2.46
O -2.16 0.25 0.05
H 1.35 -3.09 -0.56

Structure: CC(C)[C@H](S)[C@@](C)(CF)COC(=O)Sc1ncn(C)n1